Calculated positions (Å), a relaxed molecule. Atoms in the order of the SMILES, hydrogens last

**C[S@@](=O)[C@@H]1CCC=C1Cc1ccccc1**

Positions:
C1 -0.286 -2.819 2.010
S2 0.242 -2.635 0.304
O3 -1.001 -2.622 -0.512
C4 0.877 -0.918 0.394
C5 2.115 -0.833 1.304
C6 1.659 -0.065 2.563
C7 0.342 0.528 2.151
C8 -0.094 0.073 0.972
C9 -1.357 0.461 0.263
C10 -1.064 1.041 -1.102
C11 -1.168 0.255 -2.248
C12 -0.859 0.785 -3.497
C13 -0.441 2.107 -3.613
C14 -0.333 2.897 -2.473
C15 -0.640 2.365 -1.226
H16 0.573 -2.745 2.675
H17 -0.722 -3.812 2.078
H18 -1.027 -2.059 2.242
H19 1.101 -0.714 -0.655
H20 2.530 -1.815 1.534
H21 2.894 -0.275 0.788
H22 2.383 0.698 2.851
H23 1.541 -0.722 3.429
H24 -0.198 1.242 2.759
H25 -1.893 1.190 0.871
H26 -1.987 -0.420 0.143
H27 -1.479 -0.778 -2.149
H28 -0.945 0.166 -4.378
H29 -0.204 2.518 -4.583
H30 -0.012 3.926 -2.555
H31 -0.552 2.980 -0.339

Bonds of each atom but hydrogen, with their lengths:
C1: S2 1.795, H16 1.089, H17 1.087, H18 1.087
S2: C1 1.795, O3 1.487, C4 1.833
O3: S2 1.487
C4: S2 1.833, C5 1.539, C8 1.503, H19 1.092
C5: C4 1.539, C6 1.544, H20 1.091, H21 1.088
C6: C5 1.544, C7 1.502, H22 1.091, H23 1.093
C7: C6 1.502, C8 1.337, H24 1.082
C8: C4 1.503, C7 1.337, C9 1.499
C9: C8 1.499, C10 1.512, H25 1.090, H26 1.090
C10: C9 1.512, C11 1.394, C15 1.396
C11: C10 1.394, C12 1.392, H27 1.083
C12: C11 1.392, C13 1.391, H28 1.080
C13: C12 1.391, C14 1.391, H29 1.080
C14: C13 1.391, C15 1.390, H30 1.081
C15: C10 1.396, C14 1.390, H31 1.083

Double bonds: S2=O3, C7=C8
Aromatic bonds: C10:C11, C10:C15, C11:C12, C12:C13, C13:C14, C14:C15

Angles: C1–S2–O3 106°, C1–S2–C4 99°, O3–S2–C4 108°, S2–C4–C5 111°, S2–C4–C8 114°, C5–C4–C8 105°, C4–C5–C6 106°, C5–C6–C7 103°, C6–C7–C8 113°, C4–C8–C7 111°, C4–C8–C9 122°, C7–C8–C9 127°, C8–C9–C10 111°, C9–C10–C11 121°, C9–C10–C15 120°, C11–C10–C15 119°, C10–C11–C12 120°, C11–C12–C13 120°, C12–C13–C14 120°, C13–C14–C15 120°, C10–C15–C14 121°